Computed bonds broken and formed (isolated molecules, 298.15 K, bond dissociation enthalpies in kJ/mol, machine-learned potential, ±2 kJ/mol)

CC(CC=O)CCc1ccccc1 + O (water) -> CC(CC=O)CCO + c1ccccc1 (benzene): ΔH 52 kJ/mol
  broken: C-C in CC(CC=O)CCc1ccccc1 427, O-H in O (water) 496
  formed: C-O in CC(CC=O)CCO 400, C-H in c1ccccc1 (benzene) 471